Distorted molecules: calculated positions (Å), displacements from the relaxed shape (Å), forces (eV/Å, ±0.009) and work on the way back, half of force times distance (eV); atoms in the order of the SMILES, hydrogens last

**COC(=O)C[C@H](C#N)CCO**

22
positions, displacements, forces, work
C -0.746 -3.718 -0.883 0.012 0.002 0.012 0.107 -0.458 -0.447 0.002
O -1.058 -2.359 -1.194 0.002 -0.004 0.020 -0.080 -0.515 -0.674 0.006
C -0.729 -1.491 -0.254 0.001 -0.015 0.005 -1.251 2.197 -1.510 0.021
O -0.196 -1.766 0.761 0.004 0.015 -0.018 0.957 -0.507 1.809 0.018
C -1.187 -0.041 -0.680 -0.045 0.039 -0.031 1.923 -1.844 1.798 0.107
C -0.458 0.981 0.214 0.008 0.002 -0.006 -0.490 -0.712 0.257 0.003
C -1.080 2.258 -0.021 0.028 -0.018 -0.004 -2.808 5.879 -0.980 0.090
N -1.596 3.336 -0.247 -0.001 0.032 -0.015 2.387 -4.956 1.018 0.088
C 1.033 1.082 -0.073 -0.006 0.003 -0.018 0.530 -0.392 2.301 0.023
C 1.744 2.144 0.808 0.024 0.004 0.025 -1.371 0.432 -1.717 0.037
O 1.532 1.849 2.125 0.026 0.043 -0.022 -1.478 -2.803 0.124 0.081
H -1.104 -4.319 -1.724 -0.014 -0.021 0.025 0.192 0.288 0.181 0.002
H 0.323 -3.870 -0.719 0.012 -0.028 0.020 -0.146 0.192 -0.156 0.005
H -1.263 -4.014 0.008 0.023 0.007 0.003 -0.267 -0.124 0.481 0.003
H -0.905 0.058 -1.689 0.019 -0.019 0.016 0.045 0.348 -1.306 0.013
H -2.239 -0.021 -0.557 -0.013 0.006 -0.014 -1.008 0.236 -0.011 -0.007
H -0.625 0.694 1.269 -0.021 -0.031 -0.002 0.202 0.202 -0.467 0.005
H 1.198 1.285 -1.089 -0.005 -0.018 0.022 0.254 0.415 -1.466 0.020
H 1.488 0.109 0.169 0.004 0.000 0.002 -0.157 0.261 -0.127 0.000
H 2.773 2.121 0.574 -0.014 -0.036 0.025 1.313 0.066 -0.426 0.016
H 1.341 3.145 0.575 0.040 0.021 0.019 0.144 -0.233 -0.152 0.001
H 1.847 2.488 2.694 0.011 -0.033 0.002 1.003 2.028 1.467 0.026

Sum of the work: 0.562 eV. Energy above the relaxed shape: 0.578 eV

**CO[C@H]1CC[C@H](C(F)F)C1=O**

21
positions, displacements, forces, work
C 0.365 2.775 -1.026 -0.038 0.031 -0.009 4.058 -1.967 1.353 0.114
O 0.728 1.323 -1.202 -0.020 -0.052 -0.047 0.774 3.827 0.134 0.110
C -0.348 0.540 -0.975 0.014 0.031 0.007 -2.057 -2.312 -1.308 0.055
C 0.151 -0.908 -1.310 0.055 -0.008 -0.013 -2.964 -0.060 2.956 0.100
C 0.913 -1.326 0.026 -0.006 -0.005 0.093 -0.975 -2.581 -4.152 0.184
C 0.252 -0.722 1.110 0.039 -0.061 -0.016 -3.688 3.092 2.514 0.186
C -0.760 -1.635 1.825 -0.083 -0.038 -0.081 6.877 7.688 8.763 0.786
F -1.402 -2.224 1.050 0.115 0.033 -0.009 -7.205 -6.211 -7.532 0.483
F 0.018 -2.485 2.541 -0.052 0.058 0.009 0.788 -1.800 0.828 0.069
C -0.710 0.477 0.511 -0.059 0.030 -0.006 5.217 -4.107 -2.366 0.208
O -1.420 1.132 1.124 -0.011 -0.020 -0.011 -3.487 3.021 2.737 0.026
H -0.354 3.054 -1.677 0.016 0.034 0.061 -2.427 0.639 -2.098 0.073
H 0.110 2.974 -0.013 0.066 0.001 0.000 -0.584 -0.083 0.806 0.019
H 1.285 3.355 -1.198 -0.022 0.043 0.022 -0.311 -0.471 -0.235 0.009
H -1.275 0.843 -1.546 -0.051 -0.014 0.007 0.859 -0.169 0.228 0.020
H 0.735 -0.964 -2.172 0.071 -0.030 0.050 0.859 0.026 -1.324 0.003
H -0.766 -1.578 -1.383 0.015 -0.036 0.013 1.079 0.742 -0.215 0.007
H 1.857 -0.958 -0.115 -0.074 -0.024 0.034 2.582 0.596 0.021 0.102
H 0.913 -2.431 0.046 -0.063 -0.029 0.004 0.328 0.503 0.210 0.017
H 0.911 -0.236 1.810 0.008 -0.022 -0.032 0.028 -0.001 0.527 0.008
H -1.321 -1.108 2.695 -0.036 -0.023 0.045 0.247 -0.373 -1.844 0.042

Sum of the work: 2.622 eV. Energy above the relaxed shape: 2.392 eV

**C=C(C)[C@](O)(CBr)OC**

20
positions, displacements, forces, work
C -0.362 -0.670 -2.121 0.021 -0.062 -0.108 1.499 1.738 1.285 0.108
C 0.354 -0.035 -1.055 0.137 0.015 -0.092 -6.024 -0.098 -1.104 0.363
C 1.804 0.321 -0.891 0.126 0.025 0.065 -5.903 8.975 -16.953 0.811
C -0.530 0.319 0.256 0.022 0.047 -0.054 -0.328 -2.588 2.791 0.140
O -1.783 -0.284 0.276 0.044 0.002 0.063 1.239 -1.976 -4.149 0.105
C -0.642 1.755 0.580 -0.022 -0.032 0.112 0.798 4.156 -3.697 0.282
Br -1.979 2.389 1.979 -0.234 0.087 0.012 1.356 -0.806 -0.937 0.199
O 0.086 -0.223 1.472 -0.050 -0.028 0.025 0.495 0.404 0.094 0.017
C 0.134 -1.651 1.632 -0.139 -0.045 0.130 11.509 4.494 -3.115 1.103
H -1.524 -0.806 -2.091 -0.090 0.045 -0.095 2.641 0.093 0.104 0.122
H 0.242 -0.886 -3.080 0.061 -0.055 -0.171 -1.245 0.197 1.591 0.179
H 2.079 -0.152 -1.767 -0.069 -0.108 0.109 2.011 -0.221 -2.008 0.167
H 1.951 1.276 -0.825 0.116 -0.096 0.051 1.273 5.014 0.803 0.146
H 1.862 -0.237 -0.320 -0.323 -0.075 -0.212 4.328 -15.052 18.071 2.050
H -2.449 -0.001 0.840 -0.106 -0.071 -0.106 -1.029 1.624 1.891 0.103
H -1.127 2.220 -0.479 -0.063 -0.015 -0.064 1.310 -0.887 2.970 0.130
H 0.457 2.249 0.687 0.097 0.047 0.016 -2.907 -1.011 0.292 0.162
H -0.689 -2.086 1.654 0.010 0.009 0.131 -7.209 -3.942 0.315 0.033
H 0.913 -1.829 2.406 0.100 -0.009 -0.013 -1.444 0.123 0.253 0.074
H 0.886 -1.959 0.717 0.047 0.027 0.069 -2.372 -0.237 1.501 0.007

Sum of the work: 6.302 eV. Energy above the relaxed shape: 6.801 eV

**[N-]=[N+]=CCF**

8
positions, displacements, forces, work
N -1.621 1.751 0.605 -0.009 -0.048 -0.210 -13.109 18.243 -2.191 0.149
N -1.027 0.951 0.736 -0.051 0.084 0.022 14.180 -20.233 1.503 1.195
C -0.215 -0.161 0.680 -0.003 0.025 0.069 1.994 3.796 -3.257 0.068
C 0.746 -0.258 -0.612 0.082 0.054 -0.044 -3.851 0.427 2.735 0.207
F 0.116 -0.974 -1.596 0.093 -0.030 0.045 -0.825 0.133 -1.197 0.067
H -0.482 -0.970 1.217 -0.074 0.003 -0.100 -0.981 -2.138 1.738 0.054
H 1.541 -0.881 -0.436 0.008 0.037 -0.112 2.316 -0.749 1.167 0.070
H 0.990 0.735 -0.918 0.003 0.071 0.007 0.277 0.522 -0.498 -0.017

Sum of the work: 1.792 eV. Energy above the relaxed shape: 1.943 eV

**COC(=O)/C=C\C=N\c1ccc(C#N)cc1**

26
positions, displacements, forces, work
C -4.926 1.813 1.071 0.012 -0.018 -0.033 -1.504 3.161 2.784 0.083
O -3.698 2.412 1.587 0.003 0.006 0.044 0.274 -1.944 -0.917 0.026
C -2.599 1.621 1.236 0.011 -0.093 0.051 -0.892 1.623 -2.587 0.146
O -2.652 0.692 0.385 0.001 0.003 -0.161 0.281 2.441 3.380 0.268
C -1.426 2.457 1.698 -0.029 0.063 0.006 3.706 -3.645 -0.583 0.170
C -0.093 1.913 1.437 0.041 -0.101 0.001 -2.735 7.515 3.084 0.434
C 0.310 0.931 0.598 0.028 0.039 -0.007 2.490 -3.320 -1.546 0.024
N 1.579 0.618 0.496 0.044 -0.013 -0.030 -0.744 -0.489 0.434 0.020
C 1.947 -0.589 -0.227 0.022 -0.112 0.020 3.171 7.083 -0.552 0.367
C 1.240 -1.701 -0.212 0.021 -0.017 0.036 2.059 -3.748 -3.470 0.009
C 1.597 -2.762 -1.017 -0.068 -0.013 0.000 2.521 -0.235 -1.344 0.084
C 2.826 -2.692 -1.849 0.009 -0.078 -0.057 -5.223 3.478 5.744 0.323
C 3.321 -3.639 -2.559 0.045 0.072 0.033 2.445 -8.956 -6.673 0.378
N 3.622 -4.518 -3.308 -0.028 0.076 -0.064 -0.460 2.279 2.084 -0.026
C 3.574 -1.618 -1.777 0.040 -0.204 0.003 -8.636 6.202 7.918 0.793
C 3.111 -0.326 -1.000 0.015 0.034 -0.002 -1.831 -7.692 -0.791 0.144
H -4.962 1.828 0.024 -0.012 0.082 0.003 0.210 -0.399 -1.365 0.020
H -5.807 2.515 1.462 -0.098 0.005 0.016 1.998 -1.571 -0.720 0.108
H -4.963 0.880 1.563 0.106 0.035 0.022 -0.603 -1.208 -0.143 0.055
H -1.488 3.351 2.352 0.091 0.096 0.035 -0.444 -0.940 -0.679 0.077
H 0.693 2.695 1.799 0.013 0.117 -0.074 -1.008 -1.961 -0.528 0.102
H -0.399 0.350 0.075 0.079 0.023 0.003 -1.028 -0.580 -0.496 0.048
H 0.431 -1.828 0.310 0.092 -0.033 -0.058 -4.357 -0.314 3.125 0.286
H 1.137 -3.725 -1.033 0.009 -0.039 -0.016 -0.716 -0.198 0.192 0.001
H 4.308 -1.414 -2.240 -0.123 -0.093 0.135 9.918 1.634 -6.387 1.117
H 3.620 0.563 -0.993 -0.025 -0.007 -0.031 1.107 1.778 0.038 0.021

Sum of the work: 5.077 eV. Energy above the relaxed shape: 4.934 eV